Computed geometry (isolated molecules, Å, at the energy minimum)

**CN(C)C/N=C/CF, C5H11FN2**

Rotational constants (GHz): 4.555, 0.851, 0.806

19
CN(C)C/N=C/CF C5H11FN2
C -0.88 1.47 1.68
N -0.62 0.04 1.55
C -1.69 -0.63 0.84
C 0.67 -0.23 0.96
N 0.78 0.25 -0.42
C 1.20 -0.59 -1.27
C 1.39 -0.19 -2.70
F 0.96 -1.23 -3.52
H -0.97 1.98 0.71
H -0.07 1.94 2.24
H -1.81 1.60 2.24
H -2.62 -0.51 1.40
H -1.85 -0.24 -0.17
H -1.47 -1.69 0.77
H 0.85 -1.31 1.02
H 1.43 0.29 1.55
H 1.45 -1.63 -1.02
H 2.44 -0.01 -2.92
H 0.81 0.70 -2.93

**CN(C)C/N=C/F, C4H9FN2**

Rotational constants (GHz): 5.561, 1.336, 1.270

16
CN(C)C/N=C/F C4H9FN2
C 0.72 -0.57 -1.66
N -0.36 0.09 -0.94
C -1.27 -0.88 -0.35
C 0.12 1.05 0.01
N 0.92 0.45 1.08
C 0.54 0.68 2.25
F 1.20 0.17 3.29
H 1.36 0.18 -2.12
H 0.29 -1.19 -2.45
H 1.33 -1.21 -1.01
H -1.72 -1.48 -1.13
H -2.06 -0.36 0.18
H -0.76 -1.55 0.36
H 0.76 1.76 -0.51
H -0.75 1.59 0.42
H -0.31 1.28 2.57

**CN(C)C/N=C\F, C4H9FN2**

Rotational constants (GHz): 6.037, 1.350, 1.288

16
CN(C)C/N=C\F C4H9FN2
C 0.95 -0.31 1.50
N 0.96 0.35 0.21
C 1.52 -0.51 -0.81
C -0.35 0.83 -0.16
N -1.33 -0.26 -0.30
C -2.50 0.02 -0.63
F -2.93 1.28 -0.86
H 0.36 -1.23 1.51
H 1.98 -0.55 1.78
H 0.55 0.37 2.25
H 2.55 -0.76 -0.54
H 1.54 0.01 -1.77
H 0.96 -1.45 -0.93
H -0.70 1.52 0.61
H -0.27 1.37 -1.10
H -3.29 -0.69 -0.76

**CN(C)C/N=C/OC(F)(F)F, C5H9F3N2O**

Rotational constants (GHz): 2.334, 0.542, 0.528

20
CN(C)C/N=C/OC(F)(F)F C5H9F3N2O
C -1.24 1.31 -1.18
N 0.21 1.32 -1.25
C 0.71 0.34 -2.21
C 0.82 1.17 0.05
N 0.53 -0.12 0.67
C -0.05 -0.08 1.78
O -0.42 -1.19 2.50
C -0.13 -2.43 2.01
F 1.18 -2.62 1.86
F -0.72 -2.66 0.85
F -0.58 -3.30 2.89
H -1.57 2.06 -0.47
H -1.65 0.33 -0.89
H -1.64 1.56 -2.16
H 0.41 -0.69 -1.96
H 0.31 0.59 -3.19
H 1.79 0.39 -2.25
H 1.90 1.23 -0.07
H 0.48 2.00 0.68
H -0.35 0.80 2.34

**CN(C)C/N=C\OC(F)(F)F, C5H9F3N2O**

Rotational constants (GHz): 2.924, 0.421, 0.416

20
CN(C)C/N=C\OC(F)(F)F C5H9F3N2O
C 0.22 -0.05 -2.62
N -0.88 0.18 -1.70
C -1.79 -0.96 -1.67
C -0.42 0.51 -0.38
N 0.37 -0.57 0.24
C 0.83 -0.39 1.39
O 0.62 0.80 2.09
C 1.18 0.86 3.32
F 0.71 -0.09 4.13
F 2.51 0.72 3.27
F 0.90 2.04 3.84
H 0.83 -0.92 -2.34
H 0.86 0.83 -2.64
H -0.18 -0.21 -3.62
H -2.19 -1.12 -2.68
H -1.30 -1.88 -1.34
H -2.62 -0.75 -1.00
H -1.28 0.74 0.25
H 0.20 1.41 -0.45
H 1.41 -1.14 1.91

**CN(C)C/N=C/c1ccc([N+](=O)[O-])cc1, C10H13N3O2**

Rotational constants (GHz): 1.896, 0.210, 0.199

28
CN(C)C/N=C/c1ccc([N+](=O)[O-])cc1 C10H13N3O2
C 1.33 3.23 -0.19
N 0.36 3.39 0.88
C 0.97 3.18 2.18
C -0.81 2.57 0.67
N -0.51 1.14 0.65
C -0.92 0.48 -0.36
C -0.68 -0.96 -0.51
C 0.03 -1.68 0.46
C 0.26 -3.03 0.30
C -0.23 -3.65 -0.85
N 0.02 -5.09 -1.03
O -0.41 -5.62 -2.05
O 0.65 -5.67 -0.16
C -0.93 -2.97 -1.83
C -1.15 -1.61 -1.65
H 0.84 3.41 -1.15
H 2.12 3.96 -0.06
H 1.78 2.23 -0.21
H 1.40 2.18 2.29
H 1.75 3.92 2.32
H 0.22 3.32 2.96
H -1.50 2.74 1.50
H -1.30 2.88 -0.26
H -1.48 0.97 -1.17
H 0.38 -1.15 1.34
H 0.80 -3.61 1.03
H -1.28 -3.50 -2.70
H -1.69 -1.06 -2.40